## Conformers, computed (isolated molecules, atoms numbered as in the SMILES, hydrogens last, machine-learned potential, ±0.4 kJ/mol)

### O=C(O)C[C@H]1N[C@H]1[SiH3]

conformer: shape, relative energy (kJ/mol)
1: O1-C2-O3-H9 0°; O1-C2-C4-C5 13°; C2-C4-C5-N6 88°, 0.0
2: O1-C2-O3-H9 1°; O1-C2-C4-C5 3°; C2-C4-C5-N6 -152°, 0.9
3: O1-C2-O3-H9 1°; O1-C2-C4-C5 -100°; C2-C4-C5-N6 -155°, 2.2
4: O1-C2-O3-H9 0°; O1-C2-C4-C5 -142°; C2-C4-C5-N6 78°, 5.0
5: O1-C2-O3-H9 0°; O1-C2-C4-C5 6°; C2-C4-C5-N6 -158°, 6.3

### O=C(O)C[C@H]1N[C@@H]1[SiH3]

1: O1-C2-O3-H9 172°; O1-C2-C4-C5 -143°; C2-C4-C5-N6 -38°; hydrogen bond O3-H···N6 1.77 Å, 0.0
2: O1-C2-O3-H9 0°; O1-C2-C4-C5 14°; C2-C4-C5-N6 86°, 1.3
3: O1-C2-O3-H9 0°; O1-C2-C4-C5 -3°; C2-C4-C5-N6 -157°, 2.0
4: O1-C2-O3-H9 -176°; O1-C2-C4-C5 131°; C2-C4-C5-N6 65°; hydrogen bond O3-H···N6 1.92 Å, 3.0
5: O1-C2-O3-H9 0°; O1-C2-C4-C5 -145°; C2-C4-C5-N6 78°, 5.5

### O=C(O)C[C@H]1N[C@H]1c1ccco1

1: O1-C2-O3-H13 0°; O1-C2-C4-C5 12°; C2-C4-C5-N6 84°; N6-C7-C8-C9 -10°, 0.0
2: O1-C2-O3-H13 0°; O1-C2-C4-C5 -10°; C2-C4-C5-N6 -165°; N6-C7-C8-C9 -7°, 1.6
3: O1-C2-O3-H13 -175°; O1-C2-C4-C5 132°; C2-C4-C5-N6 62°; N6-C7-C8-C9 -7°; hydrogen bond O3-H···N6 1.90 Å, 1.7
4: O1-C2-O3-H13 0°; O1-C2-C4-C5 -143°; C2-C4-C5-N6 73°; N6-C7-C8-C9 -6°, 4.4
5: O1-C2-O3-H13 0°; O1-C2-C4-C5 -2°; C2-C4-C5-N6 -156°; N6-C7-C8-C9 130°, 7.4

### O=C(O)C[C@H]1N[C@H]1c1cccs1

1: O1-C2-O3-H13 1°; O1-C2-C4-C5 -6°; C2-C4-C5-N6 -157°; N6-C7-C8-C9 -15°, 0.0
2: O1-C2-O3-H13 0°; O1-C2-C4-C5 12°; C2-C4-C5-N6 84°; N6-C7-C8-C9 -11°, 0.4
3: O1-C2-O3-H13 -175°; O1-C2-C4-C5 133°; C2-C4-C5-N6 59°; N6-C7-C8-C9 -11°; hydrogen bond O3-H···N6 1.88 Å, 1.8
4: O1-C2-O3-H13 0°; O1-C2-C4-C5 -143°; C2-C4-C5-N6 74°; N6-C7-C8-C9 -11°, 4.8
5: O1-C2-O3-H13 -1°; O1-C2-C4-C5 164°; C2-C4-C5-N6 -152°; N6-C7-C8-C9 -13°, 5.3

### O=C(O)C[C@H]1N[C@@H]1c1cccs1

1: O1-C2-O3-H13 0°; O1-C2-C4-C5 -5°; C2-C4-C5-N6 -159°; N6-C7-C8-C9 -109°, 0.0
2: O1-C2-O3-H13 173°; O1-C2-C4-C5 -143°; C2-C4-C5-N6 -39°; N6-C7-C8-C9 -96°; hydrogen bond O3-H···N6 1.77 Å, 0.1
3: O1-C2-O3-H13 0°; O1-C2-C4-C5 14°; C2-C4-C5-N6 87°; N6-C7-C8-C9 -41°, 1.7
4: O1-C2-O3-H13 172°; O1-C2-C4-C5 -142°; C2-C4-C5-N6 -39°; N6-C7-C8-C9 61°; hydrogen bond O3-H···N6 1.78 Å, 1.8
5: O1-C2-O3-H13 0°; O1-C2-C4-C5 -2°; C2-C4-C5-N6 -155°; N6-C7-C8-C9 53°, 2.9

### O=C[C@H]1N[C@@H]1C(=O)O

1: O1-C2-C3-N4 156°; N4-C5-C6-O7 -17°; C5-C6-O8-H13 179°, 0.0
2: O1-C2-C3-N4 -12°; N4-C5-C6-O7 178°; C5-C6-O8-H13 7°; hydrogen bond O8-H···N4 2.01 Å, 2.4
3: O1-C2-C3-N4 155°; N4-C5-C6-O7 157°; C5-C6-O8-H13 -179°, 6.9
4: O1-C2-C3-N4 -14°; N4-C5-C6-O7 -41°; C5-C6-O8-H13 179°, 7.1
5: O1-C2-C3-N4 158°; N4-C5-C6-O7 -13°; C5-C6-O8-H13 1°, 21.2